## Reaction enthalpies from bond strengths (computed, isolated molecules, 298.15 K, bond dissociation enthalpies in kcal/mol, ±0.5 kcal/mol)

CCCOC(=O)NC + hydrogen peroxide (OO) -> CNC(=O)OCCO + methanol (CO)
Broken: C-C in CCCOC(=O)NC 90.7, O-O in hydrogen peroxide (OO) 50.1
Formed: C-O in CNC(=O)OCCO 96.7, C-O in methanol (CO) 91.8
ΔH = 140.8 - 188.5 = -47.7 kcal/mol

CCCOC(=O)NCC(C)(C)C + hydrogen peroxide (OO) -> CC(O)COC(=O)NCC(C)(C)C + water (O)
Broken: C-H in CCCOC(=O)NCC(C)(C)C 99.4, O-O in hydrogen peroxide (OO) 50.1
Formed: C-O in CC(O)COC(=O)NCC(C)(C)C 96.7, H-O in water (O) 118.6
ΔH = 149.5 - 215.3 = -65.8 kcal/mol